**Conformers of CCO[C@]12CCC[C@H]1CC2 (calculated, gas phase, atoms numbered as in the SMILES, hydrogens last, ±0.4 kJ/mol)**

conformer	shape	ΔE (kJ/mol)
1	C1-C2-O3-C4 -174°; C2-O3-C4-C5 -65°	0.00
2	C1-C2-O3-C4 161°; C2-O3-C4-C5 60°	3.11
3	C1-C2-O3-C4 168°; C2-O3-C4-C5 169°	4.90
4	C1-C2-O3-C4 -176°; C2-O3-C4-C5 -77°	6.28
5	C1-C2-O3-C4 -167°; C2-O3-C4-C5 180°	9.23